**Calculated molecules in contact (gas phase, best geometry found, against the relaxed molecules far apart, ±0.004 eV)**

pair: energy gained on contact (eV), closest contact
- C=CCC(Cl)Cl with c1ccsc1: 0.196, H···C 2.65 Å
- COCC(=O)F with c1ccsc1: 0.208, H···C 2.78 Å
- C[N+](C)(C)C with c1cc[nH]c1: 0.500, H···N 2.56 Å
- NCSCCF with O=c1cccc[nH]1: 0.463, N···H 1.96 Å
- c1ccoc1 with CC#N: 0.155, C···H 2.74 Å
- OCCCO with CCO: 0.381, O···H 1.88 Å